## Reaction enthalpies from bond strengths, calculated (gas phase, 298.15 K, bond dissociation enthalpies in kJ/mol, from a machine-learned potential, ±3 kJ/mol)

C#CC1COC(=O)C1Cl + ClCl -> C#CC1C(Cl)OC(=O)C1Cl + Cl: ΔH -120.7 kJ/mol
  broken: C-H in C#CC1COC(=O)C1Cl 414.9, Cl-Cl in ClCl 242.0
  formed: C-Cl in C#CC1C(Cl)OC(=O)C1Cl 346.5, H-Cl in Cl 431.1

FC(F)(F)c1ccc(C=Cc2ccccc2)cc1 + S -> FC(F)(F)c1ccc(S)cc1 + C=Cc1ccccc1: ΔH 39.8 kJ/mol
  broken: C-C in FC(F)(F)c1ccc(C=Cc2ccccc2)cc1 491.6, S-H in S 380.5
  formed: C-S in FC(F)(F)c1ccc(S)cc1 368.2, C-H in C=Cc1ccccc1 464.1